Computed bond strengths of CC(=O)NCC(C)C=O (gas phase, 298.15 K, from a machine-learned potential, ±2 kJ/mol):

bond	radicals formed	bond dissociation enthalpy (kJ/mol)
N-H	CC(=O)[N]CC(C)C=O + hydrogen atom, [H]	457.0
C-H	[CH2]C(C=O)CNC(C)=O + hydrogen atom, [H]	426.7
C-H	[CH2]C(=O)NCC(C)C=O + hydrogen atom, [H]	411.8
C-N	acetyl radical, C[C]=O + CC(C=O)C[NH]	410.6
C-N	CC([NH])=O + [CH2]C(C)C=O	410.5
C-H	CC(=O)N[CH]C(C)C=O + hydrogen atom, [H]	391.7
C-H	CC(=O)NCC(C)[C]=O + hydrogen atom, [H]	376.1
C-C	methyl radical, [CH3] + CC(C=O)CN[C]=O	371.2
C-H	C[C](C=O)CNC(C)=O + hydrogen atom, [H]	368.3
C-C	C[CH]CNC(C)=O + formyl radical, [CH]=O	354.3
C-C	CC(=O)NC[CH]C=O + methyl radical, [CH3]	346.8
C-C	[CH2]NC(C)=O + C[CH]C=O	312.8